# Electron affinities of radicals, computed (isolated molecules, 298.15 K, machine-learned potential, ±3 kJ/mol)

radical: anion; electron affinity (kJ/mol)
[CH2]C(=O)C(OC(F)(F)F)c1ccccc1: [CH2-]C(=O)C(OC(F)(F)F)c1ccccc1; 235
CC(=O)[C](OC(F)(F)F)c1ccccc1: CC(=O)[C-](OC(F)(F)F)c1ccccc1; 238